**Calculated isomers of C13H16F2N4O2S (isolated molecules, 298.15 K, from a machine-learned potential, ±0.3 kcal/mol)**

isomer,relative enthalpy (kcal/mol)
C[C@H]1CCS[C@H](C(=O)NC(F)(F)C(=O)Nc2ccnnc2)C1,0.0
C[C@H]1CCS[C@@H](C(=O)NC(F)(F)C(=O)Nc2ccnnc2)C1,4.7